# Bond dissociation enthalpy by substituent (calculated, isolated molecules, 298.15 K, ±2 kJ/mol)

| substituent | molecule | product | bond dissociation enthalpy (kJ/mol) |
| --- | --- | --- | --- |
| trimethylsilyl | CC(O)[Si](C)(C)C | [CH2]C(O)[Si](C)(C)C + [H] | 412.1 |
| dimethylphosphino | CC(O)P(C)C | [CH2]C(O)P(C)C + [H] | 420.8 |
| mercapto | CC(O)S | [CH2]C(O)S + [H] | 425.0 |
| hydroxymethyl | CC(O)CO | [CH2]C(O)CO + [H] | 427.2 |
| formyl | CC(O)C=O | [CH2]C(O)C=O + [H] | 428.5 |
| chloro | CC(O)Cl | [CH2]C(O)Cl + [H] | 428.6 |
| amino | CC(N)O | [CH2]C(N)O + [H] | 428.9 |
| methoxymethyl | COCC(C)O | [CH2]C(O)COC + [H] | 430.1 |
| benzyl | CC(O)Cc1ccccc1 | [CH2]C(O)Cc1ccccc1 + [H] | 430.2 |
| methoxycarbonyl | COC(=O)C(C)O | [CH2]C(O)C(=O)OC + [H] | 430.3 |
| vinyl | C=CC(C)O | [CH2]C(O)C=C + [H] | 430.6 |
| 4-pyridyl | CC(O)c1ccncc1 | [CH2]C(O)c1ccncc1 + [H] | 431.5 |
| difluoromethyl | CC(O)C(F)F | [CH2]C(O)C(F)F + [H] | 431.6 |
| hydroxy | CC(O)O | [CH2]C(O)O + [H] | 432.1 |
| propynyl | CC#CC(C)O | [CH2]C(O)C#CC + [H] | 432.5 |
| ethynyl | C#CC(C)O | C#CC([CH2])O + [H] | 432.8 |
| nitro | CC(O)[N+](=O)[O-] | [CH2]C(O)[N+](=O)[O-] + [H] | 433.8 |
| cyano | CC(O)C#N | [CH2]C(O)C#N + [H] | 433.9 |
| acetoxy | CC(=O)OC(C)O | [CH2]C(O)OC(C)=O + [H] | 436.6 |
| trifluoromethoxy | CC(O)OC(F)(F)F | [CH2]C(O)OC(F)(F)F + [H] | 437.6 |

| substituent | molecule | product | bond dissociation enthalpy (kJ/mol) |
| --- | --- | --- | --- |
| methyl | CCCN(C)C(=O)CC | [CH2]N(CCC)C(=O)CC + [H] | 382.5 |
| H | CCCN(C)C(C)=O | [CH2]N(CCC)C(C)=O + [H] | 382.5 |
| ethyl | CCCC(=O)N(C)CCC | [CH2]N(CCC)C(=O)CCC + [H] | 383.0 |
| isopropyl | CCCN(C)C(=O)CC(C)C | [CH2]N(CCC)C(=O)CC(C)C + [H] | 383.0 |
| cyclopropyl | CCCN(C)C(=O)CC1CC1 | [CH2]N(CCC)C(=O)CC1CC1 + [H] | 383.1 |
| methylthio | CCCN(C)C(=O)CSC | [CH2]N(CCC)C(=O)CSC + [H] | 385.6 |
| vinyl | C=CCC(=O)N(C)CCC | [CH2]N(CCC)C(=O)CC=C + [H] | 386.0 |
| bromo | CCCN(C)C(=O)CBr | [CH2]N(CCC)C(=O)CBr + [H] | 386.3 |
| formyl | CCCN(C)C(=O)CC=O | [CH2]N(CCC)C(=O)CC=O + [H] | 386.4 |
| ethynyl | C#CCC(=O)N(C)CCC | C#CCC(=O)N([CH2])CCC + [H] | 386.6 |
| chloro | CCCN(C)C(=O)CCl | [CH2]N(CCC)C(=O)CCl + [H] | 386.7 |
| dimethylamino | CCCN(C)C(=O)CN(C)C | [CH2]N(CCC)C(=O)CN(C)C + [H] | 386.8 |
| trifluoromethyl | CCCN(C)C(=O)CC(F)(F)F | [CH2]N(CCC)C(=O)CC(F)(F)F + [H] | 387.3 |
| phenyl | CCCN(C)C(=O)Cc1ccccc1 | [CH2]N(CCC)C(=O)Cc1ccccc1 + [H] | 387.9 |
| benzyl | CCCN(C)C(=O)CCc1ccccc1 | [CH2]N(CCC)C(=O)CCc1ccccc1 + [H] | 388.1 |
| acetoxy | CCCN(C)C(=O)COC(C)=O | [CH2]N(CCC)C(=O)COC(C)=O + [H] | 388.5 |
| fluoro | CCCN(C)C(=O)CF | [CH2]N(CCC)C(=O)CF + [H] | 388.7 |
| hydroxymethyl | CCCN(C)C(=O)CCO | [CH2]N(CCC)C(=O)CCO + [H] | 390.1 |
| methylsulfonyl | CCCN(C)C(=O)CS(C)(=O)=O | [CH2]N(CCC)C(=O)CS(C)(=O)=O + [H] | 390.9 |
| nitro | CCCN(C)C(=O)C[N+](=O)[O-] | [CH2]N(CCC)C(=O)C[N+](=O)[O-] + [H] | 392.0 |